## Reaction enthalpies from bond strengths, computed (isolated molecules, 298.15 K, bond dissociation enthalpies in kJ/mol, ±2 kJ/mol)

C#COc1cnc(O)s1 + chloromethane (CCl) → methane (C) + C#COc1sc(O)nc1Cl; broken H-C in C#COc1cnc(O)s1 489.2, C-Cl in chloromethane (CCl) 349.7; formed H-C in methane (C) 438.0, C-Cl in C#COc1sc(O)nc1Cl 408.5; ΔH 838.9 - 846.5 = -7.6 kJ/mol

O=CC1CCCC(C(=O)O)C1 + hydrogen peroxide (OO) → O=C(O)C1CCCC(O)C1 + formic acid (O=CO); broken C-C in O=CC1CCCC(C(=O)O)C1 345.3, O-O in hydrogen peroxide (OO) 209.5; formed C-O in O=C(O)C1CCCC(O)C1 400.9, C-O in formic acid (O=CO) 456.8; ΔH 554.8 - 857.7 = -302.9 kJ/mol